Bonds broken and formed, computed (isolated molecules, 298.15 K, bond dissociation enthalpies in kcal/mol, from a machine-learned potential, ±0.4 kcal/mol)

NCN=CCS + hydrogen sulfide (S) → NS + CN=CCS: ΔH 12.1 kcal/mol
  broken: N-C in NCN=CCS 76.5, S-H in hydrogen sulfide (S) 90.9
  formed: N-S in NS 66.6, C-H in CN=CCS 88.7